# Conformers of CN(C)[C@@H]1CCC[C@@H]2CC[C@@]21S (computed, gas phase, atoms numbered as in the SMILES, hydrogens last, from a machine-learned potential, ±0.4 kJ/mol)

conformer,shape,ΔE (kJ/mol)
1,C1-N2-C4-C5 -80°; C10-C11-S12-H31 -88°; N2 on C4 equatorial; C9 on C8 axial; C10 on C11 axial; S12 on C11 equatorial,0.00
2,C1-N2-C4-C5 -64°; C10-C11-S12-H31 -98°,9.03
3,C1-N2-C4-C5 79°; C10-C11-S12-H31 56°; N2 on C4 equatorial; C9 on C8 axial; C10 on C11 axial; S12 on C11 equatorial,15.77
4,C1-N2-C4-C5 -149°; C10-C11-S12-H31 56°,16.54